**Calculated isomers (isolated molecules, 298.15 K, machine-learned potential, ±1.7 kJ/mol)**

C9H16OSi

isomer: enthalpy above the lowest of these (kJ/mol)
CC(=O)/C=C/C=C/[Si](C)(C)C: 0
C[Si](C)(C)/C=C/C=C/C=C\O: 51
C[Si](C)(C)/C=C/C=C/[C@@H]1CO1: 127
CC#C/C=C\[C@@H](O)[Si](C)(C)C: 134
CC#C/C=C/OC[Si](C)(C)C: 164
C#CC/C=C/OC[Si](C)(C)C: 196
C=C[C@@H](O/C=C/[SiH3])C1CCC1: 257
C=CO[C@@H](/C=C/[SiH3])C1CCC1: 264

C3H3NO3

Oc1coc(O)n1: 0
Oc1cc(O)on1: 97
C#CN(O)C(=O)O: 260